# Enthalpies of isomers of C11H10N2O4, calculated (gas phase, 298.15 K, from a machine-learned potential, ±3 kJ/mol)

isomer: ΔH relative to the lowest isomer listed (kJ/mol)
Nc1ccc([C@@H]2C(=O)NC(=O)[C@H]2C(=O)O)cc1: 0.0
O=C(O)C[C@@H]1C(=O)NC(=O)[C@H]1c1ccncc1: 18.7
COC(=O)c1ccc2nc(OC(C)=O)[nH]c2c1: 70.1
CC(=O)Oc1ccc2nc(OC(C)=O)[nH]c2c1: 78.3
COC(=O)c1ccc2nc(C(=O)OC)[nH]c2c1: 86.2
COC(=O)c1nc2ccc(OC(C)=O)cc2[nH]1: 91.9
C[C@@H]1C(=O)NC(=O)[C@H]1c1ccc([N+](=O)[O-])cc1: 311.4
COC(=O)c1nonc1Oc1ccccc1C: 427.8
CC(=O)[C@@H]1NC(=O)[C@@H]1c1ccc([N+](=O)[O-])cc1: 446.2
COc1cc2ccncc2c([N+](=O)[O-])c1OC: 535.5
O=[N+]([O-])c1ccc(-c2cc(CCO)no2)cc1: 546.4
C#Cc1ccc(N(CO)C(C)=O)cc1[N+](=O)[O-]: 576.8